# Geometry (computed, gas phase, Å, at the energy minimum)

15
C4H7N2OP
H 0.14 -1.22 -2.08
N -1.53 2.66 -0.75
O -1.69 2.38 0.58
H -0.14 -1.15 1.82
C -0.61 1.85 -1.17
H 1.53 -1.77 1.73
N -0.85 1.37 0.98
C 0.90 -0.89 1.62
P 1.13 -0.25 -0.08
H 1.22 -0.14 2.34
H -0.75 -1.74 -0.63
H -0.28 1.87 -2.19
H 0.84 -2.45 -1.03
C 0.24 -1.53 -1.04
C -0.17 1.02 -0.09

Structure: CP(C)c1cnon1

20
C7H11NO
H -2.58 -0.38 1.70
C -0.89 -1.74 1.17
C -0.53 1.92 -1.39
H 2.96 -0.10 -1.90
H 1.05 0.12 1.01
C 0.46 0.20 0.09
N -1.15 2.06 -2.35
H -1.56 -2.54 0.89
H -0.98 0.09 2.43
H 1.40 -1.51 -0.79
C -1.50 -0.45 1.66
C 1.25 -0.45 -1.03
H -0.27 2.15 0.67
C 0.26 1.69 -0.17
H -1.52 -0.50 -0.55
O 2.50 0.22 -1.13
H 0.69 -0.38 -1.96
H 0.03 -2.05 1.63
H 1.22 2.19 -0.29
C -0.85 -0.51 0.31

Structure: N#CC[C@H](CO)C1CC1

22
C7H11N3O
N -0.19 -0.95 0.83
C 0.63 1.43 0.69
H 2.53 -2.16 -1.32
C -2.32 -1.53 -0.08
H 0.15 1.49 -1.40
H -0.66 -0.86 1.72
C -1.16 -0.65 -0.24
C -0.35 1.69 -0.45
N -3.25 -2.20 0.08
H 1.24 -2.39 -0.16
N 1.87 -1.79 -0.66
C 1.92 -0.48 -0.34
H -0.68 -0.92 -1.19
H 1.53 -0.24 1.71
H -0.64 2.74 -0.46
C -1.59 0.82 -0.31
H -2.14 1.07 0.60
H 1.54 1.99 0.56
O 2.68 0.31 -0.87
C 0.97 -0.06 0.79
H -2.26 0.95 -1.15
H 0.17 1.73 1.64

Structure: N#C[C@H]1CCC[C@H](C(N)=O)N1